Conformers (computed, gas phase, atoms numbered as in the SMILES, hydrogens last, machine-learned potential, ±0.1 kcal/mol)

CS(=O)(=O)c1c(/C=N\O)cnc2c1[C@@H](B(O)O)CC2

| conformer | shape | relative energy (kcal/mol) |
| --- | --- | --- |
| 1 | C1-S2-C5-C6 -86°; C5-C6-C7-N8 -136°; C7-N8-O9-H24 176°; C13-C14-B15-O16 -76°; C14-B15-O16-H27 0°; hydrogen bond O16-H···O4 1.82 Å | 0.00 |
| 2 | C1-S2-C5-C6 80°; C5-C6-C7-N8 137°; C7-N8-O9-H24 -175°; C13-C14-B15-O16 -87°; C14-B15-O16-H27 -2°; hydrogen bond O16-H···O3 1.91 Å | 0.28 |
| 3 | C1-S2-C5-C6 -74°; C5-C6-C7-N8 112°; C7-N8-O9-H24 178°; C13-C14-B15-O16 18°; C14-B15-O16-H27 -7° | 4.34 |
| 4 | C1-S2-C5-C6 -95°; C5-C6-C7-N8 -138°; C7-N8-O9-H24 176°; C13-C14-B15-O16 21°; C14-B15-O16-H27 -10° | 6.28 |

CS(=O)(=O)c1c(CO)ccc(C(=O)O)c1C(=O)CC#CO

| conformer | shape | relative energy (kcal/mol) |
| --- | --- | --- |
| 1 | C1-S2-C5-C6 95°; C5-C6-C7-O8 85°; C6-C7-O8-H27 -77°; C10-C11-C12-O13 16°; C11-C12-O14-H30 -178°; hydrogen bond O8-H···O3 1.96 Å | 0.00 |
| 2 | C1-S2-C5-C6 94°; C5-C6-C7-O8 86°; C6-C7-O8-H27 -76°; C10-C11-C12-O13 18°; C11-C12-O14-H30 -178°; hydrogen bond O8-H···O3 1.97 Å | 0.00 |
| 3 | C1-S2-C5-C6 95°; C5-C6-C7-O8 83°; C6-C7-O8-H27 -78°; C10-C11-C12-O13 -172°; C11-C12-O14-H30 -179°; hydrogen bond O8-H···O3 1.96 Å | 1.26 |
| 4 | C1-S2-C5-C6 -63°; C5-C6-C7-O8 93°; C6-C7-O8-H27 58°; C10-C11-C12-O13 29°; C11-C12-O14-H30 -179°; hydrogen bond O21-H···O3 1.98 Å | 1.48 |
| 5 | C1-S2-C5-C6 96°; C5-C6-C7-O8 85°; C6-C7-O8-H27 -77°; C10-C11-C12-O13 18°; C11-C12-O14-H30 -179°; hydrogen bond O8-H···O4 1.97 Å | 1.80 |

CS(=O)(=O)c1c(Cl)nc(S(N)(=O)=O)c2cccnc12

| conformer | shape | relative energy (kcal/mol) |
| --- | --- | --- |
| 1 | C1-S2-C5-C6 123°; N8-C9-S10-N11 2°; C9-S10-N11-H23 65° | 0.00 |
| 2 | C1-S2-C5-C6 180°; N8-C9-S10-N11 0°; C9-S10-N11-H23 65° | 0.52 |
| 3 | C1-S2-C5-C6 -174°; N8-C9-S10-N11 0°; C9-S10-N11-H23 64° | 0.55 |
| 4 | C1-S2-C5-C6 178°; N8-C9-S10-N11 106°; C9-S10-N11-H23 -101° | 5.53 |